**Computed isomers (isolated molecules, 298.15 K)**

**C8H15O2P (±0.009 eV)**

isomer: ΔH relative to the lowest isomer listed (eV)
- CC(=O)CCO/C=C/P(C)C: 0.000
- CC(=O)CCO/C=C\P(C)C: 0.104

**C5H9NO4S (±0.009 eV)**

- CC(=O)N[C@@H](C(=O)O)[S@](C)=O: 0.000
- CC(=O)N[C@@H](C(=O)O)[S@@](C)=O: 0.116

**C12H16N2O (±0.011 eV)**

- C=CO[C@@H](/C=C/CN)c1ccc(N)cc1: 0.000
- C=CO[C@@H](/C=C\CN)c1ccc(N)cc1: 0.065

**C8H18N2O (±0.02 eV)**

- CCCC[C@@H](CN)NC(C)=O: 0.000
- CN(CN)C(=O)CC(C)(C)C: 0.232
- CC(C)CNC(=O)CN(C)C: 0.444
- CCCN(C)C(=O)CN(C)C: 0.933
- CO/C(CN)=N/CC(C)(C)C: 1.072
- COC1CCN(N(C)C)CC1: 2.476

**C15H20N2O6S (±0.015 eV)**

- C=Cc1cccc(OC(=O)[C@@]2(CO)C[C@@H](NCO)[C@@H]2S(N)(=O)=O)c1: 0.000
- C=Cc1cccc(OC(=O)[C@@]2(CO)C[C@@H](NCO)[C@H]2S(N)(=O)=O)c1: 0.127
- C=Cc1cccc(OC(=O)[C@@]2(CO)C[C@H](NCO)[C@H]2S(N)(=O)=O)c1: 0.217
- C=Cc1cccc(OC(=O)[C@@]2(CO)C[C@H](NCO)[C@@H]2S(N)(=O)=O)c1: 0.278

**C12H17FOSi (±0.011 eV)**

- C[Si](C)(C)CO/C=C\c1ccc(F)cc1: 0.000
- C[Si](C)(C)CO/C=C/c1ccc(F)cc1: 0.006